## Calculated vibrations of CS(=O)(=O)[C@@H]1CCC[C@@H]2N[C@@H]2C1, C8H15NO2S (gas phase, harmonic)

Harmonic vibrations (cm^-1): 52, 87, 144, 178, 201, 206, 249, 280, 294, 326, 338, 406, 425, 443, 461, 518, 535, 562, 712, 768, 799, 845, 862, 880, 918, 928, 962, 967, 980, 990, 1010, 1040, 1079, 1088, 1111, 1135, 1157, 1165, 1219, 1225, 1247, 1271, 1277, 1279, 1309, 1328, 1350, 1361, 1363, 1374, 1390, 1400, 1425, 1462, 1465, 1486, 1493, 1496, 1500, 1513, 3017, 3027, 3031, 3045, 3055, 3064, 3080, 3089, 3099, 3106, 3135, 3147, 3168, 3178, 3525
Zero-point energy: 146.0 kcal/mol
Entropy at 298.15 K (vibrations below 60 cm^-1 counted as 60): 441.1 J/(mol K)
Rotational constants (GHz): 1.597, 0.537, 0.461